## Dissociation curves (calculated, isolated molecules, molecules kept rigid in the shapes that they have in contact, zero with the same shapes far apart, ±0.4 kJ/mol)

### N/C=N/CN and CNC(C)=O, H···O

distance (Å): energy (kJ/mol)
- 1.52: -17
- 1.72: -37
- 1.92: -41
- 2.12: -39
- 2.32: -34
- 2.62: -26
- 2.92: -20
- 3.42: -12
- 3.92: -8
- 4.92: -4
- 5.92: -2
- 7.92: -1

### O=[N+]([O-])CCF and F, O···H

- 1.36: -3
- 1.56: -27
- 1.76: -31
- 1.96: -29
- 2.16: -24
- 2.46: -17
- 2.76: -12
- 3.26: -6
- 3.76: -3
- 4.76: -1
- 5.76: 0
- 7.76: 0

### C[N+](C)(C)C and NN, H···N

- 1.94: -43
- 2.14: -54
- 2.34: -57
- 2.54: -55
- 2.74: -52
- 3.04: -45
- 3.34: -39
- 3.84: -31
- 4.34: -24
- 5.34: -17
- 6.34: -12
- 8.34: -7